Computed conformers of CC(=O)Nc1cncnc1C(=O)c1ccccc1 (gas phase, atoms numbered as in the SMILES, hydrogens last, machine-learned potential, ±0.004 eV):

| conformer | shape | energy above the lowest (eV) |
| --- | --- | --- |
| 1 | C1-C2-N4-C5 -178°; C2-N4-C5-C6 13°; N9-C10-C11-O12 157°; C10-C11-C13-C14 -30°; hydrogen bond N4-H···O12 1.86 Å | 0.000 |
| 2 | C1-C2-N4-C5 -178°; C2-N4-C5-C6 17°; N9-C10-C11-O12 154°; C10-C11-C13-C14 -29°; hydrogen bond N4-H···O12 1.88 Å | 0.000 |
| 3 | C1-C2-N4-C5 -180°; C2-N4-C5-C6 -18°; N9-C10-C11-O12 -153°; C10-C11-C13-C14 -155°; hydrogen bond N4-H···O12 1.89 Å | 0.003 |
| 4 | C1-C2-N4-C5 178°; C2-N4-C5-C6 134°; N9-C10-C11-O12 125°; C10-C11-C13-C14 161° | 0.196 |
| 5 | C1-C2-N4-C5 2°; C2-N4-C5-C6 41°; N9-C10-C11-O12 145°; C10-C11-C13-C14 -21°; hydrogen bond N4-H···O12 2.02 Å | 0.227 |